Reaction enthalpies from bond strengths (calculated, isolated molecules, 298.15 K, bond dissociation enthalpies in kJ/mol, ±1.9 kJ/mol):

[N-]=[N+]=NC(=O)CO + O (water) → OO (hydrogen peroxide) + CC(=O)N=[N+]=[N-]: ΔH 253.4 kJ/mol
  broken: O-C in [N-]=[N+]=NC(=O)CO 374.8, O-H in O (water) 496.4
  formed: O-O in OO (hydrogen peroxide) 209.5, C-H in CC(=O)N=[N+]=[N-] 408.3